## Geometry and vibrations (calculated, gas phase, Å, at the energy minimum)

### CC(C)[C@@H](O)[C@@H](O)CC1CC1, C9H18O2

Frequencies (harmonic, cm-1): 51, 72, 95, 127, 137, 184, 228, 240, 263, 306, 312, 346, 355, 377, 398, 453, 476, 498, 525, 694, 794, 814, 837, 846, 876, 914, 935, 944, 960, 979, 1009, 1048, 1067, 1081, 1088, 1105, 1144, 1145, 1172, 1177, 1203, 1208, 1225, 1257, 1280, 1285, 1314, 1350, 1351, 1371, 1395, 1405, 1416, 1422, 1444, 1457, 1473, 1486, 1497, 1500, 1513, 1518, 1523, 2973, 3016, 3029, 3031, 3037, 3044, 3088, 3099, 3104, 3113, 3138, 3141, 3146, 3150, 3226, 3242, 3794, 3824
Zero-point energy: 689 kJ/mol
Entropy at 298.15 K (vibrations below 60 cm^-1 counted as 60): 460.8 J/(mol K)
Rotational constants (GHz): 2.005, 0.567, 0.517

29
C9H18O2
H 1.7730 -1.6886 0.6669
H -0.3153 1.6436 -1.8472
O -0.1635 -2.1439 -0.1933
H 1.6349 -0.9448 -1.5356
C -2.8528 -0.1757 2.3123
H -2.2395 0.3259 3.0459
C 1.3002 -0.3818 -0.6532
C -2.2301 -0.4482 0.9771
H -0.2144 -0.0992 1.6065
O 2.0531 -0.7871 0.4786
C -0.1684 -0.7362 -0.4389
H 0.9141 1.0352 -2.9573
H 1.0531 2.6578 -2.2886
H 1.3106 1.6333 0.0163
H -3.2777 -2.2776 1.7312
H -0.8386 1.0840 0.4643
C 0.7533 1.6357 -2.0595
C -0.8232 0.0195 0.7076
H 3.3680 0.7864 -2.0670
C 3.0646 1.3065 -1.1561
H -1.0038 -2.3693 0.2129
H -2.9016 -0.4009 0.1284
H -0.7186 -0.5397 -1.3649
H 3.2803 2.3667 -1.2882
H -1.6191 -2.0124 2.4408
H -3.9019 0.0728 2.3459
C 1.5777 1.0944 -0.8965
C -2.4780 -1.5842 1.9436
H 3.6635 0.9277 -0.3320

### CC(C)[C@@H](O)[C@H](O)CC1CC1, C9H18O2

Frequencies (harmonic, cm-1): 45, 56, 97, 108, 123, 194, 222, 236, 256, 292, 310, 330, 330, 369, 402, 452, 467, 474, 584, 634, 783, 809, 835, 841, 874, 927, 936, 962, 977, 989, 1020, 1036, 1050, 1067, 1078, 1116, 1135, 1152, 1175, 1181, 1206, 1212, 1227, 1241, 1272, 1278, 1302, 1346, 1368, 1383, 1400, 1403, 1414, 1423, 1433, 1454, 1473, 1479, 1495, 1502, 1512, 1518, 1523, 2974, 3026, 3030, 3036, 3038, 3040, 3078, 3105, 3110, 3123, 3129, 3139, 3146, 3159, 3226, 3240, 3806, 3848
Zero-point energy: 688 kJ/mol
Entropy at 298.15 K (vibrations below 60 cm^-1 counted as 60): 466.2 J/(mol K)
Rotational constants (GHz): 1.834, 0.586, 0.509

29
C9H18O2
H -0.7038 1.9920 -0.7445
H -1.2881 -1.6972 0.0867
C 3.4220 -1.2661 0.1951
C 1.2883 0.1696 -0.1844
H 3.1581 -1.7966 -0.7081
H 1.5304 0.9369 -0.9245
O 0.5041 1.7732 1.4740
H 4.4814 -1.1476 0.3602
O -2.0775 1.5938 0.7423
H 1.0859 1.4611 2.1693
H -2.5189 1.6381 -2.3687
C -1.0611 1.1461 -0.1405
C 2.5072 -0.1622 0.6358
H -3.6394 0.9936 -1.1705
H 1.6874 -2.1156 1.2896
C 0.1258 0.6494 0.6696
H 0.9787 -0.7253 -0.7298
C -2.8308 0.7310 -1.8503
C -2.1232 -1.1494 -0.3508
H -2.8170 -0.8914 0.4481
H -1.6298 2.1189 1.4126
H 2.9935 0.6819 1.1069
H -0.2085 -0.1582 1.3277
C -1.6696 0.1106 -1.0809
H -0.8930 -0.1571 -1.8025
C 2.5391 -1.4592 1.3987
H -2.6320 -1.8212 -1.0415
H 3.0059 -1.4793 2.3714
H -3.2152 0.0301 -2.5908

### CS[C@@H]1SCC[C@H](C(=O)O)C[C@@]2(NC(C)=O)CCSCC[C@@H]12, C15H25NO3S3

Frequencies (harmonic, cm-1): 26, 43, 48, 58, 60, 75, 76, 83, 97, 120, 134, 144, 160, 181, 185, 195, 214, 222, 241, 254, 264, 272, 320, 326, 340, 360, 385, 397, 431, 450, 452, 475, 511, 545, 583, 599, 607, 628, 643, 648, 672, 697, 725, 736, 748, 749, 762, 778, 793, 811, 824, 866, 915, 943, 953, 976, 979, 980, 986, 997, 1014, 1023, 1052, 1058, 1073, 1081, 1097, 1103, 1123, 1151, 1152, 1175, 1196, 1211, 1213, 1226, 1234, 1244, 1263, 1279, 1285, 1294, 1301, 1308, 1316, 1327, 1346, 1352, 1354, 1370, 1381, 1387, 1395, 1405, 1416, 1439, 1469, 1471, 1474, 1478, 1478, 1485, 1492, 1496, 1497, 1504, 1520, 1553, 1740, 1820, 3027, 3032, 3037, 3043, 3046, 3051, 3053, 3057, 3057, 3059, 3079, 3085, 3096, 3104, 3109, 3114, 3116, 3123, 3127, 3132, 3137, 3151, 3154, 3621, 3766
Zero-point energy: 1036 kJ/mol
Entropy at 298.15 K (vibrations below 60 cm^-1 counted as 60): 685.8 J/(mol K)
Rotational constants (GHz): 0.238, 0.214, 0.180

47
C15H25NO3S3
S -0.0669 1.9034 -2.1417
C 0.9758 -0.3169 -0.7785
H 1.4311 1.9329 0.0214
H 0.5801 -1.7966 1.5030
H 0.7215 1.7984 -4.4167
H -2.5199 0.8805 -1.7418
H 0.9021 -0.0989 -2.8681
C 2.3392 -0.7355 2.1420
H -1.3659 0.6877 1.6477
H 0.3014 -0.4963 2.6449
H -3.8099 -0.1778 0.0015
C 2.5667 -2.2907 -0.1088
H 1.5033 -2.0045 -1.9577
O -2.5046 -2.9810 1.5897
C 0.8688 -0.7750 1.7571
C -2.6865 -0.1935 -1.8224
H -2.8600 -3.2929 2.4318
H 0.4722 -2.4345 -0.6340
C -3.0736 -0.8230 -0.4853
O -2.6053 -1.0665 2.7455
H 2.4254 3.6096 2.4129
C 1.4948 3.6261 1.8474
H 1.7091 3.9352 0.8262
N 0.9918 1.4991 0.8148
C -1.8651 -1.0190 0.4368
H -3.5453 -1.7910 -0.6584
C -2.3470 -1.6430 1.7232
C -0.2082 2.0807 -3.9273
H -1.4034 1.0293 -0.0654
H -3.4891 -0.3377 -2.5450
C 0.8557 2.2588 1.9318
H -0.4154 3.1299 -4.1229
S 3.4998 -1.0319 0.7824
H -1.2351 -1.7580 -0.0527
H 2.2931 -3.0700 0.6015
O 0.2982 1.8742 2.9475
H 3.2891 -2.7329 -0.7932
S -1.2247 -0.8983 -2.6209
C 1.3224 -1.8090 -0.8989
H -1.0266 1.4694 -4.2995
H 0.8297 4.3452 2.3168
C -1.1039 0.2852 0.6697
H 2.5983 0.2419 2.5459
H 2.5190 -1.4750 2.9223
C 0.2038 0.1111 -2.0543
C 0.4276 0.1561 0.6133
H 1.9364 0.1948 -0.8841

### CS[C@@H]1SCC[C@H](C(=O)O)C[C@@]2(NC(C)=O)CCSCC[C@H]12, C15H25NO3S3

Frequencies (harmonic, cm-1): 9, 29, 44, 64, 67, 71, 76, 81, 115, 124, 141, 150, 176, 184, 190, 203, 213, 226, 247, 254, 262, 274, 300, 305, 337, 359, 374, 402, 438, 446, 475, 489, 497, 553, 555, 593, 626, 632, 655, 657, 678, 704, 706, 733, 739, 746, 759, 793, 814, 830, 836, 871, 884, 944, 956, 978, 980, 982, 990, 1006, 1018, 1033, 1045, 1057, 1061, 1079, 1087, 1102, 1121, 1142, 1161, 1175, 1190, 1197, 1211, 1229, 1249, 1254, 1272, 1280, 1290, 1297, 1304, 1308, 1313, 1328, 1333, 1354, 1354, 1376, 1386, 1388, 1403, 1408, 1411, 1440, 1466, 1473, 1474, 1477, 1488, 1491, 1493, 1493, 1495, 1500, 1520, 1545, 1741, 1808, 3028, 3029, 3038, 3042, 3043, 3045, 3050, 3057, 3057, 3063, 3066, 3079, 3085, 3100, 3101, 3106, 3111, 3123, 3133, 3142, 3148, 3149, 3156, 3617, 3770
Zero-point energy: 1036 kJ/mol
Entropy at 298.15 K (vibrations below 60 cm^-1 counted as 60): 681.4 J/(mol K)
Rotational constants (GHz): 0.294, 0.195, 0.168

47
C15H25NO3S3
H 0.4583 -0.9348 1.0330
H 1.5038 0.2332 -2.5094
H -1.1614 1.6669 -1.1744
H 1.6430 1.8118 -0.9396
C 0.2696 0.1798 -0.7795
H -0.1826 1.4595 3.8801
H -4.1568 0.0208 2.2296
H 3.1488 -0.3763 -0.7616
C -1.5247 0.3005 -2.6046
H -2.3391 1.4875 -4.1618
C -1.5526 -0.3520 1.0452
C 1.2177 -0.5203 -1.7711
H 1.1230 2.7675 2.2263
S 2.2713 -2.4288 0.0252
C 0.6861 -3.0959 -0.5307
H 2.0784 1.6261 3.1622
H -5.2404 -0.6662 1.0044
S -1.4404 1.2508 1.8983
C 1.9015 1.1204 1.0790
H 3.0548 -1.5498 -2.0577
C 2.5025 -1.1245 -1.2201
H 0.2116 -0.0368 3.0590
C -0.3083 -0.8129 0.2678
H -1.1475 -2.1601 -1.1985
C 1.3213 1.7035 2.3798
C 1.0226 1.3824 -0.1527
H 4.9858 1.7015 1.6463
O -1.3430 -0.7964 -3.1073
H 0.6661 -1.2763 -2.3195
C 0.0574 1.0328 2.9067
O 3.6072 2.5210 0.0544
C -4.2391 -0.7071 1.4263
H 2.0732 0.0528 1.2351
H -3.5347 0.6879 -3.1458
C 3.2782 1.7219 0.8922
H 0.2996 2.1498 0.1155
H -1.1972 -2.7402 0.4501
S -3.0959 -0.3083 0.0907
H 0.5993 -4.0413 0.0029
H 0.7796 -3.3412 -1.5872
H -1.7157 -1.1066 1.8186
C -0.5689 -2.2241 -0.2790
O 4.1465 1.2558 1.8165
H -2.7061 2.1398 -2.5520
C -2.5919 1.2292 -3.1355
N -0.8090 0.8075 -1.5608
H -4.0520 -1.7104 1.8042

### C[S@@](=O)[C@@H](O)S, C2H6O2S2

Frequencies (harmonic, cm-1): 66, 190, 207, 230, 263, 303, 374, 410, 423, 485, 616, 704, 760, 943, 956, 967, 1080, 1103, 1198, 1247, 1332, 1406, 1456, 1468, 2569, 3045, 3106, 3150, 3163, 3807
Zero-point energy: 221 kJ/mol
Entropy at 298.15 K (vibrations below 60 cm^-1 counted as 60): 363.9 J/(mol K)
Rotational constants (GHz): 3.104, 1.900, 1.622

12
C2H6O2S2
H 0.2722 -0.3874 -1.6599
C 0.6319 1.6357 0.1796
O 0.0456 -0.3007 1.8781
H -0.2493 -2.6632 -0.1236
H -0.4324 1.8481 0.1149
S 0.8691 -0.0755 0.6602
S -1.8324 -0.5356 -0.5279
H 1.0982 2.2368 0.9561
H -1.7288 -0.5183 0.8205
H 1.1305 1.8098 -0.7731
C -0.0749 -0.8498 -0.7375
O 0.2705 -2.1998 -0.7872

### C[S@@](=O)[C@H](O)S, C2H6O2S2

Frequencies (harmonic, cm-1): 65, 186, 202, 243, 260, 291, 354, 399, 540, 575, 616, 702, 758, 928, 959, 973, 1074, 1109, 1167, 1283, 1330, 1437, 1457, 1469, 2678, 3046, 3112, 3151, 3167, 3622
Zero-point energy: 222 kJ/mol
Entropy at 298.15 K (vibrations below 60 cm^-1 counted as 60): 362.7 J/(mol K)
Rotational constants (GHz): 3.979, 1.633, 1.503

12
C2H6O2S2
H 2.6842 -0.2629 0.6024
H -1.8975 0.0552 0.2303
C 0.6497 -0.7706 -0.4276
H -1.6911 0.7638 -1.4103
H -1.9298 1.8296 -0.0009
H 0.2142 -1.0410 1.3935
O 0.4540 1.0340 1.4076
H 0.2442 -1.0519 -1.3975
C -1.5048 0.8901 -0.3446
S 2.4518 -0.9183 -0.5447
S 0.2645 1.0005 -0.0732
O 0.0607 -1.5284 0.5649